## Conformers (calculated, isolated molecules, atoms numbered as in the SMILES, hydrogens last, from a machine-learned potential, ±0.1 kcal/mol)

### CC(=O)C[C@H](CO)Cc1ccc(N)cc1

| conformer | shape | ΔE (kcal/mol) |
| --- | --- | --- |
| 1 | C1-C2-C4-C5 152°; C2-C4-C5-C6 76°; C4-C5-C6-O7 -79°; C5-C6-O7-H24 41°; C4-C5-C8-C9 -48°; hydrogen bond O7-H···O3 1.85 Å | 0.00 |
| 2 | C1-C2-C4-C5 -90°; C2-C4-C5-C6 -49°; C4-C5-C6-O7 -53°; C5-C6-O7-H24 79°; C4-C5-C8-C9 -173°; hydrogen bond O7-H···O3 2.15 Å | 0.21 |
| 3 | C1-C2-C4-C5 -164°; C2-C4-C5-C6 -172°; C4-C5-C6-O7 -179°; C5-C6-O7-H24 -63°; C4-C5-C8-C9 54° | 1.15 |
| 4 | C1-C2-C4-C5 170°; C2-C4-C5-C6 -69°; C4-C5-C6-O7 -60°; C5-C6-O7-H24 176°; C4-C5-C8-C9 -61° | 1.19 |
| 5 | C1-C2-C4-C5 176°; C2-C4-C5-C6 -73°; C4-C5-C6-O7 172°; C5-C6-O7-H24 -72°; C4-C5-C8-C9 -65° | 1.50 |

### CC(=O)C[C@H](CO)[N+](=O)[O-]

| conformer | shape | ΔE (kcal/mol) |
| --- | --- | --- |
| 1 | C1-C2-C4-C5 168°; C2-C4-C5-C6 -73°; C4-C5-C6-O7 -49°; C5-C6-O7-H19 -70°; C4-C5-N8-O9 109°; hydrogen bond O7-H···O9 2.18 Å | 0.00 |
| 2 | C1-C2-C4-C5 126°; C2-C4-C5-C6 46°; C4-C5-C6-O7 48°; C5-C6-O7-H19 -82°; C4-C5-N8-O9 28°; hydrogen bond O7-H···O3 2.02 Å | 0.74 |
| 3 | C1-C2-C4-C5 -155°; C2-C4-C5-C6 -174°; C4-C5-C6-O7 164°; C5-C6-O7-H19 52°; C4-C5-N8-O9 3°; hydrogen bond O7-H···O10 2.07 Å | 1.04 |
| 4 | C1-C2-C4-C5 -170°; C2-C4-C5-C6 -180°; C4-C5-C6-O7 -50°; C5-C6-O7-H19 -61°; C4-C5-N8-O9 34° | 1.45 |
| 5 | C1-C2-C4-C5 167°; C2-C4-C5-C6 69°; C4-C5-C6-O7 161°; C5-C6-O7-H19 69°; C4-C5-N8-O9 152°; hydrogen bond O7-H···O9 2.16 Å | 1.48 |

### CC(=O)C[C@H](CO)c1ccc(C#N)cc1

| conformer | shape | ΔE (kcal/mol) |
| --- | --- | --- |
| 1 | C1-C2-C4-C5 -100°; C2-C4-C5-C6 -53°; C4-C5-C6-O7 -45°; C5-C6-O7-H24 79°; C4-C5-C8-C9 -103°; hydrogen bond O7-H···O3 2.04 Å | 0.00 |
| 2 | C1-C2-C4-C5 -164°; C2-C4-C5-C6 -163°; C4-C5-C6-O7 60°; C5-C6-O7-H24 71°; C4-C5-C8-C9 69° | 0.75 |
| 3 | C1-C2-C4-C5 164°; C2-C4-C5-C6 -62°; C4-C5-C6-O7 -48°; C5-C6-O7-H24 178°; C4-C5-C8-C9 -113° | 0.83 |
| 4 | C1-C2-C4-C5 -162°; C2-C4-C5-C6 -162°; C4-C5-C6-O7 -53°; C5-C6-O7-H24 -178°; C4-C5-C8-C9 67° | 0.96 |
| 5 | C1-C2-C4-C5 -86°; C2-C4-C5-C6 -68°; C4-C5-C6-O7 70°; C5-C6-O7-H24 -76°; C4-C5-C8-C9 -124°; hydrogen bond O7-H···O3 2.08 Å | 1.66 |

### CC(=O)C[C@H](CO)c1ccc(C(F)(F)F)cc1

| conformer | shape | ΔE (kcal/mol) |
| --- | --- | --- |
| 1 | C1-C2-C4-C5 161°; C2-C4-C5-C6 -79°; C4-C5-C6-O7 47°; C5-C6-O7-H26 54°; C4-C5-C8-C9 57° | 0.00 |
| 2 | C1-C2-C4-C5 -100°; C2-C4-C5-C6 -54°; C4-C5-C6-O7 -45°; C5-C6-O7-H26 79°; C4-C5-C8-C9 -103°; hydrogen bond O7-H···O3 2.04 Å | 0.06 |
| 3 | C1-C2-C4-C5 173°; C2-C4-C5-C6 -74°; C4-C5-C6-O7 -62°; C5-C6-O7-H26 -71°; C4-C5-C8-C9 -145° | 0.32 |
| 4 | C1-C2-C4-C5 -162°; C2-C4-C5-C6 -163°; C4-C5-C6-O7 60°; C5-C6-O7-H26 68°; C4-C5-C8-C9 -110° | 0.78 |
| 5 | C1-C2-C4-C5 -172°; C2-C4-C5-C6 -66°; C4-C5-C6-O7 90°; C5-C6-O7-H26 -47°; C4-C5-C8-C9 -115°; hydrogen bond O7-H···O3 1.86 Å | 1.35 |